# Calculated electron affinities of radicals (gas phase, 298.15 K, from a machine-learned potential, ±0.5 kcal/mol)

radical,anion,electron affinity (kcal/mol)
[CH2]C(=O)C(C=C)S(C)=O,C=CC(C([CH2-])=O)S(C)=O,57.6
C=C[C](C(C)=O)S(C)=O,C=C[C-](C(C)=O)S(C)=O,60.8
[O]c1cncnc1O,[O-]c1cncnc1O,68.6
O=C(O)C(=O)[CH]CCl,O=C(O)C(=O)[CH-]CCl,75.4
[O]c1ncncc1O,[O-]c1ncncc1O,76.7
COCOB([O])O,COCOB([O-])O,78.5
N#Cc1nccc([O])n1,N#Cc1nccc([O-])n1,95.9